## Vibrations of CN(C)c1cccc(C(=O)OCC2CC2)c1, C13H17NO2, calculated (isolated molecules, harmonic)

Harmonic vibrations (cm^-1): 26, 34, 56, 70, 84, 129, 131, 165, 176, 198, 241, 252, 291, 310, 333, 377, 417, 438, 457, 492, 546, 555, 577, 676, 694, 764, 769, 784, 812, 815, 852, 860, 894, 913, 934, 952, 978, 988, 1008, 1028, 1042, 1056, 1086, 1086, 1117, 1134, 1137, 1138, 1160, 1192, 1203, 1205, 1222, 1230, 1267, 1301, 1319, 1338, 1354, 1381, 1389, 1443, 1450, 1477, 1477, 1491, 1497, 1498, 1504, 1520, 1521, 1533, 1540, 1627, 1657, 1767, 2983, 2989, 3074, 3089, 3092, 3131, 3136, 3144, 3147, 3156, 3174, 3188, 3222, 3231, 3234, 3235, 3252
Zero-point energy: 175.7 kcal/mol
Entropy at 298.15 K (vibrations below 60 cm^-1 counted as 60): 530.0 J/(mol K)
Rotational constants (GHz): 1.306, 0.230, 0.206